## Conformers, computed (gas phase, atoms numbered as in the SMILES, hydrogens last, ±0.004 eV)

### CC(=O)c1ncc(/N=C(\OCc2ccc(NO)nn2)N(C)C)cn1

{"conformer": "1", "shape": "C1-C2-C4-N5 -11°; C6-C7-N8-C9 -49°; N8-C9-O10-C11 -44°; C9-O10-C11-C12 -38°; O10-C11-C12-C13 142°", "relative_energy_ev": 0.000}
{"conformer": "2", "shape": "C1-C2-C4-N5 -10°; C6-C7-N8-C9 -48°; N8-C9-O10-C11 -44°; C9-O10-C11-C12 -38°; O10-C11-C12-C13 142°", "relative_energy_ev": 0.000}
{"conformer": "3", "shape": "C1-C2-C4-N5 -11°; C6-C7-N8-C9 -49°; N8-C9-O10-C11 -44°; C9-O10-C11-C12 -39°; O10-C11-C12-C13 141°", "relative_energy_ev": 0.004}
{"conformer": "4", "shape": "C1-C2-C4-N5 7°; C6-C7-N8-C9 145°; N8-C9-O10-C11 -55°; C9-O10-C11-C12 -55°; O10-C11-C12-C13 100°", "relative_energy_ev": 0.045}
{"conformer": "5", "shape": "C1-C2-C4-N5 -172°; C6-C7-N8-C9 -41°; N8-C9-O10-C11 -45°; C9-O10-C11-C12 -128°; O10-C11-C12-C13 -101°", "relative_energy_ev": 0.073}

### C=C(C)/C=C/C(=O)CNC(C)=O

{"conformer": "1", "shape": "C1-C2-C4-C5 -180°; C4-C5-C6-O7 -179°; C5-C6-C8-N9 -178°; C6-C8-N9-C10 175°; C8-N9-C10-C11 -178°", "relative_energy_ev": 0.000}
{"conformer": "2", "shape": "C1-C2-C4-C5 180°; C4-C5-C6-O7 -1°; C5-C6-C8-N9 180°; C6-C8-N9-C10 -178°; C8-N9-C10-C11 -180°", "relative_energy_ev": 0.002}
{"conformer": "3", "shape": "C1-C2-C4-C5 179°; C4-C5-C6-O7 -2°; C5-C6-C8-N9 -179°; C6-C8-N9-C10 174°; C8-N9-C10-C11 -177°", "relative_energy_ev": 0.004}
{"conformer": "4", "shape": "C1-C2-C4-C5 -179°; C4-C5-C6-O7 -2°; C5-C6-C8-N9 -57°; C6-C8-N9-C10 98°; C8-N9-C10-C11 179°", "relative_energy_ev": 0.098}
{"conformer": "5", "shape": "C1-C2-C4-C5 -34°; C4-C5-C6-O7 -180°; C5-C6-C8-N9 179°; C6-C8-N9-C10 178°; C8-N9-C10-C11 -179°", "relative_energy_ev": 0.145}

### C=C(C)/C=C\C(=O)CNC(C)=O

{"conformer": "1", "shape": "C1-C2-C4-C5 171°; C4-C5-C6-O7 -34°; C5-C6-C8-N9 179°; C6-C8-N9-C10 179°; C8-N9-C10-C11 180°", "relative_energy_ev": 0.000}
{"conformer": "2", "shape": "C1-C2-C4-C5 -172°; C4-C5-C6-O7 35°; C5-C6-C8-N9 -178°; C6-C8-N9-C10 -172°; C8-N9-C10-C11 178°", "relative_energy_ev": 0.001}
{"conformer": "3", "shape": "C1-C2-C4-C5 173°; C4-C5-C6-O7 -37°; C5-C6-C8-N9 178°; C6-C8-N9-C10 172°; C8-N9-C10-C11 -175°", "relative_energy_ev": 0.004}
{"conformer": "4", "shape": "C1-C2-C4-C5 -175°; C4-C5-C6-O7 48°; C5-C6-C8-N9 169°; C6-C8-N9-C10 -71°; C8-N9-C10-C11 167°", "relative_energy_ev": 0.038}
{"conformer": "5", "shape": "C1-C2-C4-C5 -69°; C4-C5-C6-O7 177°; C5-C6-C8-N9 -167°; C6-C8-N9-C10 172°; C8-N9-C10-C11 -179°", "relative_energy_ev": 0.041}

### CC(C)N1CCC(CN)CC1

{"conformer": "1", "shape": "C1-C2-N4-C5 -162°; C6-C7-C8-N9 -174°; C7-C8-N9-H26 -70°; C2 on N4 equatorial; C8 on C7 equatorial", "relative_energy_ev": 0.000}
{"conformer": "2", "shape": "C1-C2-N4-C5 55°; C6-C7-C8-N9 -175°; C7-C8-N9-H26 56°; C2 on N4 equatorial; C8 on C7 equatorial", "relative_energy_ev": 0.000}
{"conformer": "3", "shape": "C1-C2-N4-C5 -55°; C6-C7-C8-N9 175°; C7-C8-N9-H26 175°; C2 on N4 equatorial; C8 on C7 equatorial", "relative_energy_ev": 0.002}
{"conformer": "4", "shape": "C1-C2-N4-C5 162°; C6-C7-C8-N9 -63°; C7-C8-N9-H26 -60°; C2 on N4 equatorial; C8 on C7 equatorial", "relative_energy_ev": 0.023}
{"conformer": "5", "shape": "C1-C2-N4-C5 -58°; C6-C7-C8-N9 -176°; C7-C8-N9-H26 -177°; C2 on N4 equatorial; C8 on C7 equatorial", "relative_energy_ev": 0.026}